Calculated positions (Å), relaxed molecules. Atoms in no particular order

atom x y z
H1 2.717 -1.579 -2.307
H2 -3.079 -0.068 -0.377
C3 -3.420 -1.155 2.031
N4 -4.402 -1.604 2.449
H5 1.278 2.097 -0.369
C6 0.123 -0.055 1.781
H7 -0.976 0.880 -1.279
C8 -2.205 -0.597 1.511
H9 1.019 -0.056 2.387
C10 1.431 1.060 -0.072
C11 0.158 0.482 0.497
N12 1.790 0.921 -2.416
H13 2.218 1.033 0.682
C14 -1.003 0.473 -0.277
C15 -1.050 -0.594 2.293
S16 2.458 -1.320 -1.021
O17 2.210 0.123 -3.490
C18 1.885 0.314 -1.293
C19 -2.179 -0.061 0.221
H20 -1.076 -1.012 3.288
H21 2.102 0.714 -4.238

Bonds of each atom but hydrogen, with their lengths:
C3: N4 1.158, C8 1.435
N4: C3 1.158
C6: H9 1.082, C11 1.392, C15 1.389
C8: C3 1.435, C15 1.395, C19 1.397
C10: H5 1.089, C11 1.509, H13 1.090, C18 1.501
C11: C6 1.392, C10 1.509, C14 1.395
N12: O17 1.402, C18 1.280
C14: H7 1.082, C11 1.395, C19 1.384
C15: C6 1.389, C8 1.395, H20 1.080
S16: H1 1.337, C18 1.753
O17: N12 1.402, H21 0.959
C18: C10 1.501, N12 1.280, S16 1.753
C19: H2 1.081, C8 1.397, C14 1.384

Double bond: N12=C18
Triple bond: C3#N4
Aromatic bonds: C6:C11, C6:C15, C8:C15, C8:C19, C11:C14, C14:C19

C18=N12 Z: S16 and O17 on the same side

SMILES: N#Cc1ccc(C/C(S)=N/O)cc1

Atoms in the order of the SMILES: N4, C3, C8, C15, C6, C11, C10, C18, S16, N12, O17, C14, C19

atom x y z
C1 2.794 -1.576 0.022
C2 3.803 -0.074 1.605
C3 -0.939 0.214 1.352
C4 0.226 1.069 0.954
H5 0.338 1.878 1.678
C6 1.612 -0.848 0.086
H7 4.814 -1.756 0.733
H8 -2.765 -0.740 1.030
H9 2.552 1.523 2.307
H10 -1.511 0.971 -1.244
H11 -2.780 1.087 -3.210
C12 -2.250 0.340 -0.765
C13 2.617 0.654 1.665
C14 -3.346 0.003 -1.459
H15 -4.530 1.058 -2.898
H16 -0.883 -0.207 2.349
H17 0.051 1.536 -0.015
H18 0.754 -1.158 -0.497
H19 2.856 -2.444 -0.618
C20 -3.607 0.482 -2.841
H21 4.652 0.231 2.201
C22 -2.006 -0.096 0.599
C23 1.513 0.278 0.905
F24 -3.760 -0.601 -3.703
C25 3.895 -1.190 0.783
H26 -4.100 -0.636 -1.013

Bonds of each atom but hydrogen, with their lengths:
C1: C6 1.390, H19 1.080, C25 1.393
C2: C13 1.393, H21 1.081, C25 1.389
C3: C4 1.499, H16 1.084, C22 1.342
C4: C3 1.499, H5 1.091, H17 1.090, C23 1.511
C6: C1 1.390, H18 1.083, C23 1.396
C12: H10 1.083, C14 1.340, C22 1.453
C13: C2 1.393, H9 1.082, C23 1.392
C14: C12 1.340, C20 1.486, H26 1.084
C20: H11 1.089, C14 1.486, H15 1.089, F24 1.393
C22: C3 1.342, H8 1.085, C12 1.453
C23: C4 1.511, C6 1.396, C13 1.392
F24: C20 1.393
C25: C1 1.393, C2 1.389, H7 1.080

Double bonds: C3=C22, C12=C14
Aromatic bonds: C1:C6, C1:C25, C2:C13, C2:C25, C6:C23, C13:C23

C14=C12 E: C20 and C22 on opposite sides
C22=C3 Z: C12 and C4 on the same side

SMILES: FC/C=C/C=C\Cc1ccccc1

Atoms in the order of the SMILES: F24, C20, C14, C12, C22, C3, C4, C23, C13, C2, C25, C1, C6